Computed conformers (gas phase, atoms numbered as in the SMILES, hydrogens last, ±0.1 kcal/mol):

C=C(SC(=O)OC)[C@H]1S[C@H]1[C@@H](C)NO

conformer: shape | ΔE (kcal/mol)
1: C1-C2-S3-C4 -65°; C2-S3-C4-O5 7°; S3-C4-O6-C7 -179°; C1-C2-C8-S9 11°; S9-C10-C11-C12 175° | 0.00
2: C1-C2-S3-C4 -143°; C2-S3-C4-O5 0°; S3-C4-O6-C7 180°; C1-C2-C8-S9 -14°; S9-C10-C11-C12 171° | 0.13
3: C1-C2-S3-C4 -143°; C2-S3-C4-O5 0°; S3-C4-O6-C7 180°; C1-C2-C8-S9 -16°; S9-C10-C11-C12 157° | 1.67
4: C1-C2-S3-C4 119°; C2-S3-C4-O5 -1°; S3-C4-O6-C7 180°; C1-C2-C8-S9 7°; S9-C10-C11-C12 171° | 2.44
5: C1-C2-S3-C4 -125°; C2-S3-C4-O5 4°; S3-C4-O6-C7 -179°; C1-C2-C8-S9 -146°; S9-C10-C11-C12 178° | 2.79

C=C(SC(=O)OC)[C@H]1S[C@@H]1[C@H](C)NO

1: C1-C2-S3-C4 120°; C2-S3-C4-O5 -2°; S3-C4-O6-C7 179°; C1-C2-C8-S9 10°; S9-C10-C11-C12 -167° | 0.00
2: C1-C2-S3-C4 131°; C2-S3-C4-O5 -11°; S3-C4-O6-C7 179°; C1-C2-C8-S9 21°; S9-C10-C11-C12 -27° | 0.37
3: C1-C2-S3-C4 -128°; C2-S3-C4-O5 1°; S3-C4-O6-C7 180°; C1-C2-C8-S9 -35°; S9-C10-C11-C12 -172° | 0.63
4: C1-C2-S3-C4 -120°; C2-S3-C4-O5 1°; S3-C4-O6-C7 -180°; C1-C2-C8-S9 -102°; S9-C10-C11-C12 -166° | 1.03

C=C(SC(=O)OC)[C@H]1S[C@@H]1[C@@H](C)NO

1: C1-C2-S3-C4 -112°; C2-S3-C4-O5 14°; S3-C4-O6-C7 -180°; C1-C2-C8-S9 3°; S9-C10-C11-C12 76°; hydrogen bond O14-H···O5 1.88 Å | 0.00
2: C1-C2-S3-C4 138°; C2-S3-C4-O5 -1°; S3-C4-O6-C7 -178°; C1-C2-C8-S9 40°; S9-C10-C11-C12 83°; hydrogen bond N13-H···O5 2.19 Å | 3.41
3: C1-C2-S3-C4 122°; C2-S3-C4-O5 -1°; S3-C4-O6-C7 179°; C1-C2-C8-S9 9°; S9-C10-C11-C12 -55° | 3.78
4: C1-C2-S3-C4 -115°; C2-S3-C4-O5 -178°; S3-C4-O6-C7 -177°; C1-C2-C8-S9 -79°; S9-C10-C11-C12 80° | 4.99
5: C1-C2-S3-C4 -117°; C2-S3-C4-O5 3°; S3-C4-O6-C7 -179°; C1-C2-C8-S9 -103°; S9-C10-C11-C12 -165° | 5.16

C=C(S[C@H](N)OC)c1nn[nH]c1S[C@H]1CCCN[C@@H](OC)CC1

1: C1-C2-S3-C4 138°; C2-S3-C4-N5 -68°; S3-C4-N5-H27 -175°; S3-C4-O6-C7 -79°; C1-C2-C8-N9 150° | 0.00
2: C1-C2-S3-C4 127°; C2-S3-C4-N5 -83°; S3-C4-N5-H27 168°; S3-C4-O6-C7 -75°; C1-C2-C8-N9 145° | 1.63
3: C1-C2-S3-C4 109°; C2-S3-C4-N5 -79°; S3-C4-N5-H27 -61°; S3-C4-O6-C7 -78°; C1-C2-C8-N9 -144° | 2.52
4: C1-C2-S3-C4 -143°; C2-S3-C4-N5 167°; S3-C4-N5-H27 74°; S3-C4-O6-C7 -163°; C1-C2-C8-N9 -151° | 3.06
5: C1-C2-S3-C4 96°; C2-S3-C4-N5 50°; S3-C4-N5-H27 -66°; S3-C4-O6-C7 -68°; C1-C2-C8-N9 -21° | 3.34

C=C(S[C@H](N)OC)c1nn[nH]c1S[C@@H]1CCCN[C@H](OC)CC1

1: C1-C2-S3-C4 105°; C2-S3-C4-N5 -170°; S3-C4-N5-H27 67°; S3-C4-O6-C7 -159°; C1-C2-C8-N9 -49° | 0.00
2: C1-C2-S3-C4 -135°; C2-S3-C4-N5 -163°; S3-C4-N5-H27 174°; S3-C4-O6-C7 60°; C1-C2-C8-N9 -148° | 0.40
3: C1-C2-S3-C4 111°; C2-S3-C4-N5 -168°; S3-C4-N5-H27 54°; S3-C4-O6-C7 60°; C1-C2-C8-N9 141° | 0.76
4: C1-C2-S3-C4 -142°; C2-S3-C4-N5 -109°; S3-C4-N5-H27 -66°; S3-C4-O6-C7 -73°; C1-C2-C8-N9 -147° | 1.07
5: C1-C2-S3-C4 -134°; C2-S3-C4-N5 -120°; S3-C4-N5-H27 -179°; S3-C4-O6-C7 -72°; C1-C2-C8-N9 -161° | 1.77

C=C(S[C@H](N)OC)c1nn[nH]c1S[C@@H]1CCCN[C@@H](OC)CC1

1: C1-C2-S3-C4 -132°; C2-S3-C4-N5 174°; S3-C4-N5-H27 175°; S3-C4-O6-C7 64°; C1-C2-C8-N9 -149° | 0.00
2: C1-C2-S3-C4 -143°; C2-S3-C4-N5 -105°; S3-C4-N5-H27 61°; S3-C4-O6-C7 -170°; C1-C2-C8-N9 -145°; hydrogen bond N5-H···N9 2.26 Å | 0.70
3: C1-C2-S3-C4 -23°; C2-S3-C4-N5 -161°; S3-C4-N5-H27 57°; S3-C4-O6-C7 58°; C1-C2-C8-N9 -124° | 1.18
4: C1-C2-S3-C4 -152°; C2-S3-C4-N5 -107°; S3-C4-N5-H27 65°; S3-C4-O6-C7 -171°; C1-C2-C8-N9 -137° | 3.62
5: C1-C2-S3-C4 102°; C2-S3-C4-N5 -176°; S3-C4-N5-H27 -45°; S3-C4-O6-C7 74°; C1-C2-C8-N9 -36° | 4.74